**Proton affinities, calculated (isolated molecules, 298.15 K, ±1.8 kJ/mol)**

**CC(=O)OC(O)S**

| ion formed | atom | proton affinity (kJ/mol) |
| --- | --- | --- |
| CC(=[OH+])OC(O)S | O | 817.5 |
| CC(=O)OC(O)[SH2+] | S | 783.1 |

**OB(O)CCCF**

| ion formed | atom | proton affinity (kJ/mol) |
| --- | --- | --- |
| OB([OH2+])CCCF | O | 809.7 |